Conformers, computed (isolated molecules, atoms numbered as in the SMILES, hydrogens last, ±0.004 eV)

**C=CN1CN(CN)C[C@@](C)(Cl)[C@@H]1C(C)=O**

conformer: shape, relative energy (eV)
- 1: C1-C2-N3-C4 10°; C4-N5-C6-N7 -68°; N5-C6-N7-H23 171°; C9-C12-C13-C14 157°, 0.000
- 2: C1-C2-N3-C4 -177°; C4-N5-C6-N7 68°; N5-C6-N7-H23 -171°; C9-C12-C13-C14 160°, 0.034
- 3: C1-C2-N3-C4 13°; C4-N5-C6-N7 -176°; N5-C6-N7-H23 45°; C9-C12-C13-C14 156°, 0.060
- 4: C1-C2-N3-C4 177°; C4-N5-C6-N7 -171°; N5-C6-N7-H23 -165°; C9-C12-C13-C14 158°, 0.070
- 5: C1-C2-N3-C4 5°; C4-N5-C6-N7 66°; N5-C6-N7-H23 62°; C9-C12-C13-C14 109°, 0.099

**C=CN1CN(CN)C[C@@](C)(Cl)[C@H]1C(C)=O**

- 1: C1-C2-N3-C4 4°; C4-N5-C6-N7 -167°; N5-C6-N7-H23 -72°; C9-C12-C13-C14 -116°, 0.000
- 2: C1-C2-N3-C4 -156°; C4-N5-C6-N7 72°; N5-C6-N7-H23 67°; C9-C12-C13-C14 -108°, 0.016
- 3: C1-C2-N3-C4 129°; C4-N5-C6-N7 -76°; N5-C6-N7-H23 -45°; C9-C12-C13-C14 96°, 0.016
- 4: C1-C2-N3-C4 134°; C4-N5-C6-N7 67°; N5-C6-N7-H23 -171°; C9-C12-C13-C14 96°, 0.045
- 5: C1-C2-N3-C4 4°; C4-N5-C6-N7 60°; N5-C6-N7-H23 82°; C9-C12-C13-C14 -117°, 0.055